Calculated reaction thermochemistry (gas phase, 298.15 K, ±0.6 kcal/mol)

reaction: type | ΔH (kcal/mol)
NCC(=O)NCBr + ClCl = NCC(=O)NC(Cl)Br + Cl: chlorination of a saturated carbon | -25.3
NCC(=O)NCC1CC1 + C = CC1CC1 + CNC(=O)CN: exchange of groups with methane | 5.0
NCC(=O)NCCCO = C=CCNC(=O)CN + O: loss of water | 14.0
NCC(=O)NCCCl + O = NCC(=O)NCCO + Cl: exchange of chlorine for hydroxyl | 4.8
NCC(=O)NCCl + C = CCN + O=CNCCl: exchange of groups with methane | 12.1
NCCNC(=O)C(N)N + ClCl = NC(Cl)CNC(=O)C(N)N + Cl: chlorination of a saturated carbon | -35.1
NCNC(=O)C(N)Br + Cl = NCNC(=O)C(N)Cl + Br: exchange of bromine for chlorine | 1.6
NCNC(=O)C(N)CN + C = CC(N)C(=O)NCN + CN: exchange of groups with methane | 5.0